Bond dissociation enthalpies, calculated (isolated molecules, 298.15 K, some bonds left out, machine-learned potential, ±0.02 eV)

**CP(C)C1NCCN1**

bond: radicals formed; bond dissociation enthalpy (eV)
C-P: C[P]C + [CH]1NCCN1; 2.838
C-P: methyl radical, [CH3] + C[P]C1NCCN1; 3.280
C-H: CP(C)[C]1NCCN1 + hydrogen atom, [H]; 3.716
N-H: CP(C)C1[N]CCN1 + hydrogen atom, [H]; 3.915
C-H: CP(C)C1N[CH]CN1 + hydrogen atom, [H]; 4.027
C-H: [CH2]P(C)C1NCCN1 + hydrogen atom, [H]; 4.250

**C=CC=CC(C=O)NC(C)=O**

C-C: C=CC=C[CH]NC(C)=O + formyl radical, [CH]=O; 2.524
C-N: C=CC=C[CH]C=O + CC([NH])=O; 3.125
C-H: C=CC=C[C](C=O)NC(C)=O + hydrogen atom, [H]; 3.328
C-C: [CH]=CC=C + CC(=O)N[CH]C=O; 3.473
C-C: C=CC=CC(C=O)N[C]=O + methyl radical, [CH3]; 3.870
C-H: C=CC=CC([C]=O)NC(C)=O + hydrogen atom, [H]; 3.932
C-N: C=CC=CC([NH])C=O + acetyl radical, C[C]=O; 4.204
C-H: [CH2]C(=O)NC(C=O)C=CC=C + hydrogen atom, [H]; 4.267
C-H: C=[C]C=CC(C=O)NC(C)=O + hydrogen atom, [H]; 4.313
C-H: C=C[C]=CC(C=O)NC(C)=O + hydrogen atom, [H]; 4.394
N-H: C=CC=CC(C=O)[N]C(C)=O + hydrogen atom, [H]; 4.676
C-H: C=CC=[C]C(C=O)NC(C)=O + hydrogen atom, [H]; 4.766
C-H: [CH]=CC=CC(C=O)NC(C)=O + hydrogen atom, [H]; 4.843
C-C: vinyl radical, [CH]=C + [CH]=CC(C=O)NC(C)=O; 5.026

**C#CC1CCN(C)CC1**

C-N: C#CC1CC[N]CC1 + methyl radical, [CH3]; 3.508
C-H: C#C[C]1CCN(C)CC1 + hydrogen atom, [H]; 3.794
C-H: C#CC1C[CH]N(C)CC1 + hydrogen atom, [H]; 3.990
C-H: C#CC1CCN([CH2])CC1 + hydrogen atom, [H]; 4.026
C-H: C#CC1[CH]CN(C)CC1 + hydrogen atom, [H]; 4.400
C-C: [C]#C + CN1CC[CH]CC1; 5.404
C-H: [C]#CC1CCN(C)CC1 + hydrogen atom, [H]; 5.774

**C=C(C)PCCO**

C-P: C=C(C)[PH] + [CH2]CO; 2.978
P-H: C=C(C)[P]CCO + hydrogen atom, [H]; 3.394
C-P: C=[C]C + OCC[PH]; 3.521
C-C: [CH2]PC(=C)C + [CH2]O; 3.619
C-H: [CH2]C(=C)PCCO + hydrogen atom, [H]; 3.884
C-O: [CH2]CPC(=C)C + hydroxyl radical, [OH]; 4.049
C-C: C=[C]PCCO + methyl radical, [CH3]; 4.076
C-H: C=C(C)PC[CH]O + hydrogen atom, [H]; 4.085
C-H: C=C(C)P[CH]CO + hydrogen atom, [H]; 4.204
O-H: C=C(C)PCC[O] + hydrogen atom, [H]; 4.575
C-H: [CH]=C(C)PCCO + hydrogen atom, [H]; 4.726

**CSN1CCC(O)CC1**

C-S: methyl radical, [CH3] + OC1CCN([S])CC1; 2.516
N-S: C[S] + OC1CC[N]CC1; 2.696
C-H: CSN1[CH]CC(O)CC1 + hydrogen atom, [H]; 4.028
C-H: [CH2]SN1CCC(O)CC1 + hydrogen atom, [H]; 4.079
C-H: CSN1CC[C](O)CC1 + hydrogen atom, [H]; 4.090
C-O: CSN1CC[CH]CC1 + hydroxyl radical, [OH]; 4.154
C-H: CSN1C[CH]C(O)CC1 + hydrogen atom, [H]; 4.388
O-H: CSN1CCC([O])CC1 + hydrogen atom, [H]; 4.595

**CC(=O)NC(Cl)Oc1c(SC(O)OC(F)(F)F)oc(O)c1N(C)C**

C-O: CC(=O)N[CH]Cl + CN(C)c1c(O)oc(SC(O)OC(F)(F)F)c1[O]; 2.094
C-S: CC(=O)NC(Cl)Oc1c([S])oc(O)c1N(C)C + O[CH]OC(F)(F)F; 2.340
O-H: CC(=O)NC(Cl)Oc1c(SC(O)OC(F)(F)F)oc([O])c1N(C)C + hydrogen atom, [H]; 2.527
C-N: C[N]c1c(O)oc(SC(O)OC(F)(F)F)c1OC(Cl)NC(C)=O + methyl radical, [CH3]; 2.857
C-Cl: CC(=O)N[CH]Oc1c(SC(O)OC(F)(F)F)oc(O)c1N(C)C + chlorine atom, [Cl]; 3.511
C-C: methyl radical, [CH3] + CN(C)c1c(O)oc(SC(O)OC(F)(F)F)c1OC(Cl)N[C]=O; 3.900
C-O: CC(=O)NC(Cl)Oc1c(S[CH]O)oc(O)c1N(C)C + [O]C(F)(F)F; 3.989
C-H: CC(=O)NC(Cl)Oc1c(S[C](O)OC(F)(F)F)oc(O)c1N(C)C + hydrogen atom, [H]; 4.028
C-H: [CH2]N(C)c1c(O)oc(SC(O)OC(F)(F)F)c1OC(Cl)NC(C)=O + hydrogen atom, [H]; 4.055
C-N: acetyl radical, C[C]=O + CN(C)c1c(O)oc(SC(O)OC(F)(F)F)c1OC([NH])Cl; 4.199
C-H: CC(=O)N[C](Cl)Oc1c(SC(O)OC(F)(F)F)oc(O)c1N(C)C + hydrogen atom, [H]; 4.207
C-N: CC([NH])=O + CN(C)c1c(O)oc(SC(O)OC(F)(F)F)c1O[CH]Cl; 4.220
C-S: CC(=O)NC(Cl)Oc1[c]oc(O)c1N(C)C + OC([S])OC(F)(F)F; 4.261
C-O: CC(=O)NC(Cl)Oc1c(S[CH]OC(F)(F)F)oc(O)c1N(C)C + hydroxyl radical, [OH]; 4.261
C-H: [CH2]C(=O)NC(Cl)Oc1c(SC(O)OC(F)(F)F)oc(O)c1N(C)C + hydrogen atom, [H]; 4.294
C-N: CC(=O)NC(Cl)Oc1[c]c(O)oc1SC(O)OC(F)(F)F + C[N]C; 4.460
N-H: CC(=O)[N]C(Cl)Oc1c(SC(O)OC(F)(F)F)oc(O)c1N(C)C + hydrogen atom, [H]; 4.830
C-O: CC(=O)NC(Cl)Oc1c(N(C)C)[c]oc1SC(O)OC(F)(F)F + hydroxyl radical, [OH]; 5.039
C-F: CC(=O)NC(Cl)Oc1c(SC(O)O[C](F)F)oc(O)c1N(C)C + fluorine atom, [F]; 5.481

**c1ccc(CCOc2ccccc2)cc1**

C-O: [CH2]Cc1ccccc1 + phenoxy radical, [O]c1ccccc1; 2.952
C-C: benzyl radical, [CH2]c1ccccc1 + [CH2]Oc1ccccc1; 3.310
C-H: [CH](COc1ccccc1)c1ccccc1 + hydrogen atom, [H]; 3.884
C-H: [CH](Cc1ccccc1)Oc1ccccc1 + hydrogen atom, [H]; 4.188
C-O: [O]CCc1ccccc1 + phenyl radical, [c]1ccccc1; 4.422
C-C: phenyl radical, [c]1ccccc1 + [CH2]COc1ccccc1; 4.506
C-H: [c]1cccc(OCCc2ccccc2)c1 + hydrogen atom, [H]; 4.873
C-H: [c]1cccc(CCOc2ccccc2)c1 + hydrogen atom, [H]; 4.883
C-H: [c]1ccccc1OCCc1ccccc1 + hydrogen atom, [H]; 4.883
C-H: [c]1ccccc1CCOc1ccccc1 + hydrogen atom, [H]; 4.884
C-H: [c]1ccc(CCOc2ccccc2)cc1 + hydrogen atom, [H]; 4.898
C-H: [c]1ccc(OCCc2ccccc2)cc1 + hydrogen atom, [H]; 4.928

**COCC(=O)CS**

C-S: [CH2]C(=O)COC + sulfanyl radical, [SH]; 2.927
C-C: COC[C]=O + [CH2]S; 3.340
C-O: methoxy radical, C[O] + [CH2]C(=O)CS; 3.392
C-C: [CH2]OC + O=[C]CS; 3.444
C-H: COCC(=O)[CH]S + hydrogen atom, [H]; 3.496
C-O: methyl radical, [CH3] + [O]CC(=O)CS; 3.601
C-H: CO[CH]C(=O)CS + hydrogen atom, [H]; 3.646
S-H: COCC(=O)C[S] + hydrogen atom, [H]; 3.785
C-H: [CH2]OCC(=O)CS + hydrogen atom, [H]; 4.208